## Computed isomers (isolated molecules, 298.15 K, from a machine-learned potential, ±0.011 eV)

### C10H13FN2

isomer,relative enthalpy (eV)
C=Cc1[nH]nc2c1[C@H](F)C[C@H]2CC,0.000
C=Cc1[nH]nc2c1[C@H](F)C[C@@H]2CC,0.002

### C9H13N3O4

isomer,relative enthalpy (eV)
N#COC(=O)[C@H]1NNC[C@@H]1O[C@H]1CCOC1,0.000
N#COC(=O)[C@H]1NNC[C@H]1O[C@H]1CCOC1,0.013
N#COC(=O)[C@H]1NNC[C@@H]1O[C@@H]1CCOC1,0.073
N#COC(=O)[C@H]1NNC[C@H]1O[C@@H]1CCOC1,0.082